**Reaction enthalpies from bond strengths (calculated, gas phase, 298.15 K, bond dissociation enthalpies in kJ/mol, ±2 kJ/mol)**

CCOc1nnc(O)s1 + hydrogen chloride, Cl → CC(Cl)Oc1nnc(O)s1 + hydrogen, [H][H]
Broken: C-H in CCOc1nnc(O)s1 412.4, Cl-H in hydrogen chloride, Cl 431.1
Formed: C-Cl in CC(Cl)Oc1nnc(O)s1 349.0, H-H in hydrogen, [H][H] 435.4
ΔH = 843.5 - 784.4 = 59.1 kJ/mol

Nc1cnccc1O + hydrogen sulfide, S → NS + Oc1ccncc1
Broken: N-C in Nc1cnccc1O 438.6, S-H in hydrogen sulfide, S 380.5
Formed: N-S in NS 278.6, C-H in Oc1ccncc1 476.1
ΔH = 819.1 - 754.7 = 64.4 kJ/mol